## Computed enthalpies of isomers (isolated molecules, 298.15 K)

### C14H21N7O (±4 kJ/mol)

| isomer | enthalpy above the lowest of these (kJ/mol) |
| --- | --- |
| CC(=O)CN(CCCN1CCCC1)c1[nH]nc2cnnnc12 | 174.8 |
| NNC[C@](Cc1ccccn1)(c1nnn[nH]1)[C@H]1CCCCO1 | 104.8 |
| NNc1ncccc1NC[C@H]1CCC[C@H]1OCc1cn[nH]n1 | 78.1 |
| CCc1nnc(/N=C/N2CCC[C@]3(C#N)OCN[C@H]23)n1CC | 0.0 |

### C6H10BrClN2O3S2 (±1 kJ/mol)

| isomer | enthalpy above the lowest of these (kJ/mol) |
| --- | --- |
| NS(=O)(=O)[C@]1(Cl)CS[C@H](Br)[C@@H]1C/C=N\O | 23.7 |
| NS(=O)(=O)[C@]1(Cl)CS[C@@H](Br)[C@H]1C/C=N\O | 13.4 |
| NS(=O)(=O)[C@]1(Cl)CS[C@@H](Br)[C@H]1C/C=N/O | 9.1 |
| NS(=O)(=O)[C@]1(Cl)CS[C@H](Br)[C@H]1C/C=N/O | 0.0 |